Electron affinities of radicals (computed, isolated molecules, 298.15 K, ±0.5 kcal/mol)

radical: anion | electron affinity (kcal/mol)
N#C[CH]CCCCF: N#C[CH-]CCCCF | 35.0
CC(=O)OCC(O)[C](O)C(C)=O: CC(=O)OCC(O)[C-](O)C(C)=O | 45.2
C=CC(OC=COC(C)=O)c1ccc([NH])cc1: C=CC(OC=COC(C)=O)c1ccc([NH-])cc1 | 46.8
O=C[CH]CCOc1ccccc1: O=C[CH-]CCOc1ccccc1 | 47.6
C#CN1C[C](C(=O)OC)CC1=O: C#CN1C[C-](C(=O)OC)CC1=O | 49.1
C#CN1CC(C(=O)OC)[CH]C1=O: C#CN1CC(C(=O)OC)[CH-]C1=O | 49.8
[CH2]C(=O)OC=COC(C=C)c1ccc(N)cc1: C=CC(OC=COC([CH2-])=O)c1ccc(N)cc1 | 50.6
C=CCC(Br)C[O]: C=CCC(Br)C[O-] | 56.7
C=C[C](SC=CC=O)S(C)=O: C=C[C-](SC=CC=O)S(C)=O | 56.7
[CH2]S(=O)C(C=C)SC=CC=O: C=CC(SC=CC=O)S([CH2-])=O | 57.2
[CH2]C(=O)OCC(O)C(O)C(C)=O: [CH2-]C(=O)OCC(O)C(O)C(C)=O | 59.5
[CH2]C(=O)C(O)C(O)COC(C)=O: [CH2-]C(=O)C(O)C(O)COC(C)=O | 59.9
[C]#CN1CC(C(=O)OC)CC1=O: [C-]#CN1CC(C(=O)OC)CC1=O | 67.2
CC(=O)OCC([O])C(O)C(C)=O: CC(=O)OCC([O-])C(O)C(C)=O | 67.7
CC(=O)OCC(O)C([O])C(C)=O: CC(=O)OCC(O)C([O-])C(C)=O | 72.2
O=C1[CH]C(=O)N(C(F)F)C(=O)N1: O=c1[cH-]c(=O)n(C(F)F)c(=O)[nH]1 | 87.8
O=C1C=C(Br)[N]C(=O)N1: O=c1cc(Br)[n-]c(=O)[nH]1 | 89.5
O=C1C=C(Br)NC(=O)[N]1: O=c1cc(Br)[nH]c(=O)[n-]1 | 97.0
O=C1CC(=O)N(C(F)F)C(=O)[N]1: O=C1CC(=O)N(C(F)F)C(=O)[N-]1 | 107.4